Electron affinities of radicals, calculated (isolated molecules, 298.15 K, machine-learned potential, ±0.02 eV)

radical: anion | electron affinity (eV)
[CH2]S(=O)(=O)C1CCCC(C(=O)O)O1: [CH2-]S(=O)(=O)C1CCCC(C(=O)O)O1 | 2.789
CS(=O)(=O)[C]1CCCC(C(=O)O)O1: CS(=O)(=O)[C-]1CCCC(C(=O)O)O1 | 2.162
CS(=O)(=O)C1CCCC(C([O])=O)O1: CS(=O)(=O)C1CCCC(C(=O)[O-])O1 | 4.186